Proton affinities of CC(=O)Nc1cc(F)n[nH]1, computed (gas phase, 298.15 K, ±2 kJ/mol)

| ion formed | atom | proton affinity (kJ/mol) |
| --- | --- | --- |
| CC(=[OH+])Nc1cc(F)n[nH]1 | O | 825 |